# Conformers, computed (isolated molecules, atoms numbered as in the SMILES, hydrogens last, ±0.4 kJ/mol)

## O=[N+]([O-])[C@@H]1CC[C@@H](CNc2cc[nH]c2)[C@@H]2[C@@H]1C[C@H]2NO

conformer  shape                                                                                                                                                                          energy above the lowest (kJ/mol)
1          O1-N2-C4-C5 18°; C6-C7-C8-N9 -179°; C7-C8-N9-C10 172°; C8-N9-C10-C11 -169°; C17-C18-N19-O20 41°; N2 on C4 axial; C8 on C7 axial; C18 on C15 equatorial; C17 on C16 equatorial  0.0
2          O1-N2-C4-C5 41°; C6-C7-C8-N9 -170°; C7-C8-N9-C10 -167°; C8-N9-C10-C11 168°; C17-C18-N19-O20 -66°                                                                               0.1
3          O1-N2-C4-C5 39°; C6-C7-C8-N9 -168°; C7-C8-N9-C10 62°; C8-N9-C10-C11 31°; C17-C18-N19-O20 -173°; hydrogen bond N9-H···O20 2.19 Å                                                3.4
4          O1-N2-C4-C5 38°; C6-C7-C8-N9 -166°; C7-C8-N9-C10 -165°; C8-N9-C10-C11 -35°; C17-C18-N19-O20 -179°; hydrogen bond N9-H···O20 2.09 Å                                             3.9

## O=[N+]([O-])[C@@H]1CC[C@@H](CNc2cc[nH]c2)[C@H]2[C@@H]1C[C@@H]2NO

conformer  shape                                                                                             energy above the lowest (kJ/mol)
1          O1-N2-C4-C5 -151°; C6-C7-C8-N9 -177°; C7-C8-N9-C10 66°; C8-N9-C10-C11 35°; C17-C18-N19-O20 -177°  0.0
2          O1-N2-C4-C5 38°; C6-C7-C8-N9 -64°; C7-C8-N9-C10 -84°; C8-N9-C10-C11 -175°; C17-C18-N19-O20 -179°  7.0
3          O1-N2-C4-C5 34°; C6-C7-C8-N9 -65°; C7-C8-N9-C10 180°; C8-N9-C10-C11 171°; C17-C18-N19-O20 -178°   7.8
4          O1-N2-C4-C5 37°; C6-C7-C8-N9 -67°; C7-C8-N9-C10 -177°; C8-N9-C10-C11 28°; C17-C18-N19-O20 -178°   14.1
5          O1-N2-C4-C5 -156°; C6-C7-C8-N9 -65°; C7-C8-N9-C10 180°; C8-N9-C10-C11 170°; C17-C18-N19-O20 62°   14.6

## O=[N+]([O-])[C@@H]1CC[C@H](CNc2cc[nH]c2)[C@@H]2[C@@H]1C[C@@H]2NO

conformer  shape                                                                                                                                                                                energy above the lowest (kJ/mol)
1          O1-N2-C4-C5 -165°; C6-C7-C8-N9 167°; C7-C8-N9-C10 175°; C8-N9-C10-C11 171°; C17-C18-N19-O20 81°; N2 on C4 axial; C8 on C7 equatorial; C18 on C15 equatorial; C17 on C16 equatorial   0.0
2          O1-N2-C4-C5 -165°; C6-C7-C8-N9 153°; C7-C8-N9-C10 177°; C8-N9-C10-C11 -34°; C17-C18-N19-O20 166°; N2 on C4 axial; C8 on C7 equatorial; C18 on C15 equatorial; C17 on C16 equatorial  1.5
3          O1-N2-C4-C5 -170°; C6-C7-C8-N9 -62°; C7-C8-N9-C10 178°; C8-N9-C10-C11 172°; C17-C18-N19-O20 179°; N2 on C4 axial; C8 on C7 equatorial; C18 on C15 equatorial; C17 on C16 equatorial  11.0
4          O1-N2-C4-C5 15°; C6-C7-C8-N9 -60°; C7-C8-N9-C10 84°; C8-N9-C10-C11 -145°; C17-C18-N19-O20 82°; N2 on C4 axial; C8 on C7 equatorial; C18 on C15 equatorial; C17 on C16 equatorial     19.0
5          O1-N2-C4-C5 -168°; C6-C7-C8-N9 65°; C7-C8-N9-C10 179°; C8-N9-C10-C11 40°; C17-C18-N19-O20 -59°; N2 on C4 axial; C8 on C7 equatorial; C18 on C15 equatorial; C17 on C16 equatorial    19.9

## O=[N+]([O-])[C@@H]1CC[C@@H](CO)OC1

conformer  shape                                                                                             energy above the lowest (kJ/mol)
1          O1-N2-C4-C5 62°; C6-C7-C8-O9 60°; C7-C8-O9-H20 58°; N2 on C4 equatorial; C8 on C7 equatorial      0.0
2          O1-N2-C4-C5 63°; C6-C7-C8-O9 -61°; C7-C8-O9-H20 -176°; N2 on C4 equatorial; C8 on C7 equatorial   6.5
3          O1-N2-C4-C5 -118°; C6-C7-C8-O9 -62°; C7-C8-O9-H20 -78°; N2 on C4 equatorial; C8 on C7 equatorial  7.7
4          O1-N2-C4-C5 61°; C6-C7-C8-O9 -166°; C7-C8-O9-H20 -167°; N2 on C4 equatorial; C8 on C7 equatorial  11.3
5          O1-N2-C4-C5 62°; C6-C7-C8-O9 54°; C7-C8-O9-H20 -79°; N2 on C4 equatorial; C8 on C7 equatorial     14.3

## O=[N+]([O-])[C@@H]1CC[C@H](CO)OC1

conformer  shape                                                                                                                         energy above the lowest (kJ/mol)
1          O1-N2-C4-C5 -3°; C6-C7-C8-O9 179°; C7-C8-O9-H20 53°; N2 on C4 axial; C8 on C7 equatorial                                      0.0
2          O1-N2-C4-C5 -2°; C6-C7-C8-O9 63°; C7-C8-O9-H20 -80°; N2 on C4 axial; C8 on C7 equatorial                                      10.3
3          O1-N2-C4-C5 178°; C6-C7-C8-O9 62°; C7-C8-O9-H20 79°; N2 on C4 axial; C8 on C7 equatorial                                      10.7
4          O1-N2-C4-C5 180°; C6-C7-C8-O9 166°; C7-C8-O9-H20 163°; N2 on C4 axial; C8 on C7 equatorial                                    12.3
5          O1-N2-C4-C5 -119°; C6-C7-C8-O9 -178°; C7-C8-O9-H20 39°; N2 on C4 equatorial; C8 on C7 axial; hydrogen bond O9-H···O10 2.25 Å  14.0

## O=[N+]([O-])[C@@H]1CC[C@@H](NS(=O)(=O)c2ncno2)OCN1

conformer  shape                                                                       energy above the lowest (kJ/mol)
1          O1-N2-C4-C5 81°; C6-C7-N8-S9 -164°; C7-N8-S9-O10 -180°; N8-S9-C12-N13 121°  0.0
2          O1-N2-C4-C5 89°; C6-C7-N8-S9 81°; C7-N8-S9-O10 -178°; N8-S9-C12-N13 -124°   11.1
3          O1-N2-C4-C5 91°; C6-C7-N8-S9 -140°; C7-N8-S9-O10 -40°; N8-S9-C12-N13 1°     14.4
4          O1-N2-C4-C5 -87°; C6-C7-N8-S9 155°; C7-N8-S9-O10 -65°; N8-S9-C12-N13 29°    18.4